Tautomers (calculated, isolated molecules, 298.15 K, ±3 kJ/mol):

tautomer A: tautomer B, ΔH (A to B) (kJ/mol), ΔG (A to B) (kJ/mol)
COC(=O)C(N=C(O)c1ccccc1)C(F)(F)F: COC(=O)C(NC(=O)c1ccccc1)C(F)(F)F, -48.2, -51.5
COC(O)=C(N=C(O)c1ccccc1)C(F)(F)F: COC(=O)C(NC(=O)c1ccccc1)C(F)(F)F, -140.2, -142.2
COC(O)=C(NC(=O)c1ccccc1)C(F)(F)F: COC(=O)C(NC(=O)c1ccccc1)C(F)(F)F, -85.2, -87.4
COC(O)=C(NC(=O)c1ccccc1)C1CC1: COC(=O)C(NC(=O)c1ccccc1)C1CC1, -92.8, -93.8
COC(O)=C(N=C(O)c1ccccc1)C1CC1: COC(=O)C(NC(=O)c1ccccc1)C1CC1, -155.2, -155.3
COC(=O)C(N=C(O)c1ccccc1)C1CC1: COC(=O)C(NC(=O)c1ccccc1)C1CC1, -53.0, -55.5
COC(O)=C(N=C(O)c1ccccc1)OC(C)=O: COC(=O)C(NC(=O)c1ccccc1)OC(C)=O, -143.0, -142.9
C=C(O)OC(N=C(O)c1ccccc1)=C(O)OC: COC(=O)C(NC(=O)c1ccccc1)OC(C)=O, -244.2, -248.2
COC(=O)C(N=C(O)c1ccccc1)OC(C)=O: COC(=O)C(NC(=O)c1ccccc1)OC(C)=O, -48.2, -49.9
C=C(O)OC(NC(=O)c1ccccc1)=C(O)OC: COC(=O)C(NC(=O)c1ccccc1)OC(C)=O, -201.8, -206.5
COC(O)=C(NC(=O)c1ccccc1)S(C)(=O)=O: COC(=O)C(NC(=O)c1ccccc1)S(C)(=O)=O, -65.9, -67.2
COC(O)=C(N=C(O)c1ccccc1)S(C)(=O)=O: COC(=O)C(NC(=O)c1ccccc1)S(C)(=O)=O, -110.7, -114.0
COC(=O)C(N=C(O)c1ccccc1)S(C)(=O)=O: COC(=O)C(NC(=O)c1ccccc1)S(C)(=O)=O, -42.7, -44.6
COC(O)C(O)=NC(=O)c1ccccc1: COC(=O)C(O)NC(=O)c1ccccc1, -51.4, -53.2
COC(O)C(=O)NC(=O)c1ccccc1: COC(=O)C(O)NC(=O)c1ccccc1, -24.7, -26.5
COC(O)=C(O)N=C(O)c1ccccc1: COC(=O)C(O)NC(=O)c1ccccc1, -124.6, -123.4
COC(=O)C(O)N=C(O)c1ccccc1: COC(=O)C(O)NC(=O)c1ccccc1, -35.5, -36.6
COC(O)C(=S)NC(=O)c1ccccc1: COC(=O)C(S)NC(=O)c1ccccc1, -77.4, -81.3
COC(O)=C(S)N=C(O)c1ccccc1: COC(=O)C(S)NC(=O)c1ccccc1, -121.5, -123.1
COC(O)C(S)=NC(=O)c1ccccc1: COC(=O)C(S)NC(=O)c1ccccc1, -103.0, -106.7
COC(O)C(=S)N=C(O)c1ccccc1: COC(=O)C(S)NC(=O)c1ccccc1, -109.3, -112.6
COC(=O)CN=C(O)c1ccccc1: COC(=O)CNC(=O)c1ccccc1, -52.8, -57.8
COC(O)=CNC(=O)c1ccccc1: COC(=O)CNC(=O)c1ccccc1, -93.4, -97.2
COC(O)=CN=C(O)c1ccccc1: COC(=O)CNC(=O)c1ccccc1, -139.4, -143.4
COC(C#N)N=C(O)c1ccccc1: COC(C#N)NC(=O)c1ccccc1, -43.3, -45.1